# Calculated electron affinities of radicals (gas phase, 298.15 K, ±2 kJ/mol)

{"radical": "CCC([CH]C(=O)O)(OC)OC", "anion": "CCC([CH-]C(=O)O)(OC)OC", "electron_affinity_kj_per_mol": 202.9}
{"radical": "CCC(CC([O])=O)(OC)OC", "anion": "CCC(CC(=O)[O-])(OC)OC", "electron_affinity_kj_per_mol": 343.5}